## Conformers, computed (isolated molecules, atoms numbered as in the SMILES, hydrogens last, from a machine-learned potential, ±0.004 eV)

### COc1cnnc(C(=O)NC(F)(F)F)n1

{"conformer": "1", "shape": "C1-O2-C3-C4 -179°; N6-C7-C8-O9 -177°; C7-C8-N10-C11 -177°; C8-N10-C11-F12 179°", "energy_above_the_lowest_ev": 0.000}
{"conformer": "2", "shape": "C1-O2-C3-C4 -180°; N6-C7-C8-O9 3°; C7-C8-N10-C11 -178°; C8-N10-C11-F12 180°", "energy_above_the_lowest_ev": 0.160}
{"conformer": "3", "shape": "C1-O2-C3-C4 0°; N6-C7-C8-O9 -178°; C7-C8-N10-C11 -180°; C8-N10-C11-F12 -179°", "energy_above_the_lowest_ev": 0.252}
{"conformer": "4", "shape": "C1-O2-C3-C4 -179°; N6-C7-C8-O9 130°; C7-C8-N10-C11 -16°; C8-N10-C11-F12 -149°", "energy_above_the_lowest_ev": 0.285}
{"conformer": "5", "shape": "C1-O2-C3-C4 -1°; N6-C7-C8-O9 2°; C7-C8-N10-C11 -179°; C8-N10-C11-F12 -179°", "energy_above_the_lowest_ev": 0.315}

### CO[SiH2]OCc1ccc(Cl)cc1

{"conformer": "1", "shape": "C1-O2-Si3-O4 62°; O2-Si3-O4-C5 61°; Si3-O4-C5-C6 -84°; O4-C5-C6-C7 107°", "energy_above_the_lowest_ev": 0.000}
{"conformer": "2", "shape": "C1-O2-Si3-O4 -64°; O2-Si3-O4-C5 -63°; Si3-O4-C5-C6 -179°; O4-C5-C6-C7 -173°", "energy_above_the_lowest_ev": 0.050}
{"conformer": "3", "shape": "C1-O2-Si3-O4 -63°; O2-Si3-O4-C5 -60°; Si3-O4-C5-C6 -70°; O4-C5-C6-C7 118°", "energy_above_the_lowest_ev": 0.059}

### C[S@@](=O)CCC(N)=O

{"conformer": "1", "shape": "C1-S2-C4-C5 -93°; S2-C4-C5-C6 71°; C4-C5-C6-N7 -105°; C5-C6-N7-H16 172°; hydrogen bond N7-H···O3 2.14 Å", "energy_above_the_lowest_ev": 0.000}
{"conformer": "2", "shape": "C1-S2-C4-C5 -172°; S2-C4-C5-C6 101°; C4-C5-C6-N7 -52°; C5-C6-N7-H16 -177°; hydrogen bond N7-H···O3 1.90 Å", "energy_above_the_lowest_ev": 0.001}
{"conformer": "3", "shape": "C1-S2-C4-C5 -73°; S2-C4-C5-C6 -100°; C4-C5-C6-N7 69°; C5-C6-N7-H16 -177°; hydrogen bond N7-H···O3 1.94 Å", "energy_above_the_lowest_ev": 0.004}
{"conformer": "4", "shape": "C1-S2-C4-C5 -156°; S2-C4-C5-C6 -61°; C4-C5-C6-N7 97°; C5-C6-N7-H16 -16°; hydrogen bond N7-H···O3 2.28 Å", "energy_above_the_lowest_ev": 0.013}
{"conformer": "5", "shape": "C1-S2-C4-C5 -67°; S2-C4-C5-C6 91°; C4-C5-C6-N7 -155°; C5-C6-N7-H16 -176°", "energy_above_the_lowest_ev": 0.038}